Deprotonation enthalpies (computed, isolated molecules, 298.15 K, machine-learned potential, ±0.5 kcal/mol):

CC#CC(CC=O)CCC(=O)O

ion formed: atom | deprotonation enthalpy (kcal/mol)
CC#CC([CH-]C=O)CCC(=O)O: C | 335.0
CC#CC(CC=O)CCC(=O)[O-]: O | 338.7
CC#CC(CC=O)C[CH-]C(=O)O: C | 361.7

CC#CCC(CC=O)C(C)(C)C

CC#CCC([CH-]C=O)C(C)(C)C: C | 359.3

CC(=O)C(C)CC=O

CC(=O)C(C)[CH-]C=O: C | 353.1
CC(=O)[C-](C)CC=O: C | 359.5
[CH2-]C(=O)C(C)CC=O: C | 359.9

CC(=O)CC(CC=O)CC(=O)O

CC(=O)CC(CC=O)CC(=O)[O-]: O | 335.5
CC(=O)[CH-]C(CC=O)CC(=O)O: C | 338.2
CC(=O)CC([CH-]C(=O)O)CC=O: C | 357.5
[CH2-]C(=O)CC(CC=O)CC(=O)O: C | 358.7

CC(=O)CC(CC=O)COC(F)(F)F

CC(=O)CC([CH-]C=O)COC(F)(F)F: C | 350.4
CC(=O)[CH-]C(CC=O)COC(F)(F)F: C | 352.6
[CH2-]C(=O)CC(CC=O)COC(F)(F)F: C | 355.5

CC(=O)CC(CC=O)c1ccc(C(F)(F)F)cc1

CC(=O)CC([CH-]C=O)c1ccc(C(F)(F)F)cc1: C | 346.9
CC(=O)[CH-]C(CC=O)c1ccc(C(F)(F)F)cc1: C | 350.5
[CH2-]C(=O)CC(CC=O)c1ccc(C(F)(F)F)cc1: C | 353.7

CC(=O)CC(N)CC=O

CC(=O)CC(N)[CH-]C=O: C | 353.3
CC(=O)[CH-]C(N)CC=O: C | 356.9
[CH2-]C(=O)CC(N)CC=O: C | 359.6
CC(=O)CC([NH-])CC=O: N | 378.3

CC(=O)NC(C)CC=O

CC(=O)NC(C)[CH-]C=O: C | 348.7
CC(=O)[N-]C(C)CC=O: N | 352.6
[CH2-]C(=O)NC(C)CC=O: C | 371.7